Calculated bond dissociation enthalpy by substituent (gas phase, 298.15 K, machine-learned potential, ±2 kJ/mol):

substituent: molecule, product, bond dissociation enthalpy (kJ/mol)
carboxy: CS(=O)(=O)COCC(=O)O, CS(=O)(=O)[CH]OCC(=O)O + [H], 403.9
methylthio: CSCOCS(C)(=O)=O, CSCO[CH]S(C)(=O)=O + [H], 404.0
ethyl: CCCOCS(C)(=O)=O, CCCO[CH]S(C)(=O)=O + [H], 399.8
formyl: CS(=O)(=O)COCC=O, CS(=O)(=O)[CH]OCC=O + [H], 402.6
ethynyl: C#CCOCS(C)(=O)=O, C#CCO[CH]S(C)(=O)=O + [H], 411.8
4-cyanophenyl: CS(=O)(=O)COCc1ccc(C#N)cc1, CS(=O)(=O)[CH]OCc1ccc(C#N)cc1 + [H], 408.9
methylsulfonyl: CS(=O)(=O)COCS(C)(=O)=O, CS(=O)(=O)[CH]OCS(C)(=O)=O + [H], 408.7
benzyl: CS(=O)(=O)COCCc1ccccc1, CS(=O)(=O)[CH]OCCc1ccccc1 + [H], 407.9
H: COCS(C)(=O)=O, CO[CH]S(C)(=O)=O + [H], 403.5
acetoxy: CC(=O)OCOCS(C)(=O)=O, CC(=O)OCO[CH]S(C)(=O)=O + [H], 413.0
tert-butyl: CC(C)(C)COCS(C)(=O)=O, CC(C)(C)CO[CH]S(C)(=O)=O + [H], 402.0
acetamido: CC(=O)NCOCS(C)(=O)=O, CC(=O)NCO[CH]S(C)(=O)=O + [H], 405.4